**Enthalpies of homolysis (computed, gas phase, 298.15 K, ±0.6 kcal/mol)**

**FC(F)(F)c1ccc(CC(=S)OC[SiH3])cc1**

bond	radicals formed	enthalpy of homolysis (kcal/mol)
C-O	[O]C(=S)Cc1ccc(C(F)(F)F)cc1 + [CH2][SiH3]	58.6
C-C	[CH2]c1ccc(C(F)(F)F)cc1 + [SiH3]CO[C]=S	77.6
C-Si	[CH2]OC(=S)Cc1ccc(C(F)(F)F)cc1 + [SiH3]	81.9
C-H	FC(F)(F)c1ccc([CH]C(=S)OC[SiH3])cc1 + [H] (hydrogen atom)	82.4
C-O	FC(F)(F)c1ccc(C[C]=S)cc1 + [O]C[SiH3]	89.6
Si-H	FC(F)(F)c1ccc(CC(=S)OC[SiH2])cc1 + [H] (hydrogen atom)	92.3
C-C	FC(F)(F)c1cc[c]cc1 + [CH2]C(=S)OC[SiH3]	92.7
C-H	FC(F)(F)c1ccc(CC(=S)O[CH][SiH3])cc1 + [H] (hydrogen atom)	93.9
C-C	F[C](F)F + [SiH3]COC(=S)Cc1cc[c]cc1	110.8
C-H	FC(F)(F)c1c[c]c(CC(=S)OC[SiH3])cc1 + [H] (hydrogen atom)	113.6
C-H	FC(F)(F)c1[c]cc(CC(=S)OC[SiH3])cc1 + [H] (hydrogen atom)	114.1
C-F	[F] (fluorine atom) + F[C](F)c1ccc(CC(=S)OC[SiH3])cc1	119.2

**FCCC(=S)OCOc1ccccc1**

bond	radicals formed	enthalpy of homolysis (kcal/mol)
C-O	[O]C(=S)CCF + [CH2]Oc1ccccc1	65.7
C-O	[CH2]OC(=S)CCF + [O]c1ccccc1 (phenoxy radical)	69.4
C-C	[CH2]F + [CH2]C(=S)OCOc1ccccc1	80.7
C-H	FC[CH]C(=S)OCOc1ccccc1 + [H] (hydrogen atom)	89.5
C-C	[CH2]CF + S=[C]OCOc1ccccc1	90.3
C-O	FCC[C]=S + [O]COc1ccccc1	93.2
C-H	FCCC(=S)O[CH]Oc1ccccc1 + [H] (hydrogen atom)	99.4
C-H	F[CH]CC(=S)OCOc1ccccc1 + [H] (hydrogen atom)	100.3
C-O	[O]COC(=S)CCF + [c]1ccccc1 (phenyl radical)	100.3
C-H	FCCC(=S)OCOc1c[c]ccc1 + [H] (hydrogen atom)	112.8
C-F	[F] (fluorine atom) + [CH2]CC(=S)OCOc1ccccc1	113.4
C-H	FCCC(=S)OCOc1[c]cccc1 + [H] (hydrogen atom)	113.5
C-H	FCCC(=S)OCOc1cc[c]cc1 + [H] (hydrogen atom)	113.6

**Fc1ccc(CC(=S)OCc2ccco2)cc1**

bond	radicals formed	enthalpy of homolysis (kcal/mol)
C-O	[O]C(=S)Cc1ccc(F)cc1 + [CH2]c1ccco1	48.8
C-C	[CH2]c1ccc(F)cc1 + S=[C]OCc1ccco1	77.4
C-H	Fc1ccc([CH]C(=S)OCc2ccco2)cc1 + [H] (hydrogen atom)	81.9
C-H	Fc1ccc(CC(=S)O[CH]c2ccco2)cc1 + [H] (hydrogen atom)	86.5
C-C	Fc1cc[c]cc1 + [CH2]C(=S)OCc1ccco1	93.6
C-O	Fc1ccc(C[C]=S)cc1 + [O]Cc1ccco1	97.6
C-C	[CH2]OC(=S)Cc1ccc(F)cc1 + [c]1ccco1	110.8
C-H	Fc1c[c]c(CC(=S)OCc2ccco2)cc1 + [H] (hydrogen atom)	113.5
C-H	Fc1[c]cc(CC(=S)OCc2ccco2)cc1 + [H] (hydrogen atom)	115.1
C-H	Fc1ccc(CC(=S)OCc2cc[c]o2)cc1 + [H] (hydrogen atom)	119.8
C-H	Fc1ccc(CC(=S)OCc2c[c]co2)cc1 + [H] (hydrogen atom)	120.2
C-H	Fc1ccc(CC(=S)OCc2[c]cco2)cc1 + [H] (hydrogen atom)	120.3
C-F	[F] (fluorine atom) + S=C(Cc1cc[c]cc1)OCc1ccco1	126.7

**Fc1ccc(CC(=S)OCc2cccs2)cc1**

bond	radicals formed	enthalpy of homolysis (kcal/mol)
C-O	[O]C(=S)Cc1ccc(F)cc1 + [CH2]c1cccs1	50.0
C-C	[CH2]c1ccc(F)cc1 + S=[C]OCc1cccs1	77.7
C-H	Fc1ccc([CH]C(=S)OCc2cccs2)cc1 + [H] (hydrogen atom)	81.4
C-H	Fc1ccc(CC(=S)O[CH]c2cccs2)cc1 + [H] (hydrogen atom)	86.0
C-C	Fc1cc[c]cc1 + [CH2]C(=S)OCc1cccs1	93.7
C-O	Fc1ccc(C[C]=S)cc1 + [O]Cc1cccs1	98.0
C-C	[CH2]OC(=S)Cc1ccc(F)cc1 + [c]1cccs1	107.4
C-H	Fc1c[c]c(CC(=S)OCc2cccs2)cc1 + [H] (hydrogen atom)	113.4
C-H	Fc1[c]cc(CC(=S)OCc2cccs2)cc1 + [H] (hydrogen atom)	115.2
C-H	Fc1ccc(CC(=S)OCc2c[c]cs2)cc1 + [H] (hydrogen atom)	115.8
C-H	Fc1ccc(CC(=S)OCc2[c]ccs2)cc1 + [H] (hydrogen atom)	115.8
C-H	Fc1ccc(CC(=S)OCc2cc[c]s2)cc1 + [H] (hydrogen atom)	117.7
C-F	[F] (fluorine atom) + S=C(Cc1cc[c]cc1)OCc1cccs1	126.8

**N#CCC(=S)OCC1CO1**

bond	radicals formed	enthalpy of homolysis (kcal/mol)
C-O	N#CCC([O])=S + [CH2]C1CO1	61.7
C-C	[CH2]C#N + S=[C]OCC1CO1	79.7
C-H	N#C[CH]C(=S)OCC1CO1 + [H] (hydrogen atom)	85.6
C-C	[CH2]OC(=S)CC#N + [CH]1CO1	95.3
C-H	N#CCC(=S)O[CH]C1CO1 + [H] (hydrogen atom)	96.0
C-O	N#CC[C]=S + [O]CC1CO1	97.1
C-H	N#CCC(=S)OC[C]1CO1 + [H] (hydrogen atom)	103.0
C-H	N#CCC(=S)OCC1[CH]O1 + [H] (hydrogen atom)	103.9
C-C	[C]#N + [CH2]C(=S)OCC1CO1	106.5

**N#CCC(=S)OCCl**

bond	radicals formed	enthalpy of homolysis (kcal/mol)
C-O	N#CCC([O])=S + [CH2]Cl	60.4
C-C	[CH2]C#N + S=[C]OCCl	79.8
C-Cl	[CH2]OC(=S)CC#N + [Cl] (chlorine atom)	81.5
C-H	N#C[CH]C(=S)OCCl + [H] (hydrogen atom)	84.4
C-O	N#CC[C]=S + [O]CCl	91.8
C-H	N#CCC(=S)O[CH]Cl + [H] (hydrogen atom)	98.6
C-C	[C]#N + [CH2]C(=S)OCCl	104.5

**N#CCCC(=S)OCB(O)O**

bond	radicals formed	enthalpy of homolysis (kcal/mol)
C-O	N#CCCC([O])=S + [CH2]B(O)O	62.3
C-C	[CH2]C#N + [CH2]C(=S)OCB(O)O	75.1
C-H	N#CC[CH]C(=S)OCB(O)O + [H] (hydrogen atom)	90.5
C-C	[CH2]CC#N + OB(O)CO[C]=S	92.4
C-H	N#CCCC(=S)O[CH]B(O)O + [H] (hydrogen atom)	92.9
C-H	N#C[CH]CC(=S)OCB(O)O + [H] (hydrogen atom)	94.2
C-O	N#CCC[C]=S + [O]CB(O)O	96.0
C-B	[CH2]OC(=S)CCC#N + O[B]O	105.2
O-H	N#CCCC(=S)OCB([O])O + [H] (hydrogen atom)	120.2
C-C	[C]#N + [CH2]CC(=S)OCB(O)O	123.2
B-O	N#CCCC(=S)OC[B]O + [OH] (hydroxyl radical)	150.8

**N#CCCC(=S)OCCc1ccccc1**

bond	radicals formed	enthalpy of homolysis (kcal/mol)
C-O	N#CCCC([O])=S + [CH2]Cc1ccccc1	66.9
C-C	[CH2]C#N + [CH2]C(=S)OCCc1ccccc1	73.0
C-C	[CH2]OC(=S)CCC#N + [CH2]c1ccccc1 (benzyl radical)	78.9
C-H	N#CC[CH]C(=S)OCCc1ccccc1 + [H] (hydrogen atom)	89.0
C-H	N#CCCC(=S)OC[CH]c1ccccc1 + [H] (hydrogen atom)	89.8
C-C	[CH2]CC#N + S=[C]OCCc1ccccc1	90.5
C-H	N#C[CH]CC(=S)OCCc1ccccc1 + [H] (hydrogen atom)	93.3
C-O	N#CCC[C]=S + [O]CCc1ccccc1	97.3
C-H	N#CCCC(=S)O[CH]Cc1ccccc1 + [H] (hydrogen atom)	98.4
C-C	[CH2]COC(=S)CCC#N + [c]1ccccc1 (phenyl radical)	104.7
C-H	N#CCCC(=S)OCCc1[c]cccc1 + [H] (hydrogen atom)	112.6
C-H	N#CCCC(=S)OCCc1c[c]ccc1 + [H] (hydrogen atom)	112.8
C-H	N#CCCC(=S)OCCc1cc[c]cc1 + [H] (hydrogen atom)	112.9
C-C	[C]#N + [CH2]CC(=S)OCCc1ccccc1	121.3